Relaxed molecules: computed positions (Å); atoms in the order of the SMILES, hydrogens last

O1: at (3.243, -0.765, -1.402)
C2: at (2.053, -0.930, -1.322)
N3: at (1.280, -2.041, -1.163)
C4: at (-0.009, -1.343, -1.163)
C5: at (-0.819, -1.493, 0.081)
C6: at (-1.791, -2.637, 0.171)
C7: at (-2.294, -1.230, 0.010)
C8: at (0.812, -0.017, -1.351)
C9: at (0.694, 1.028, -0.285)
C10: at (1.694, 1.225, 0.664)
C11: at (1.540, 2.170, 1.675)
C12: at (0.375, 2.919, 1.733)
Cl13: at (0.171, 4.088, 2.994)
C14: at (-0.633, 2.749, 0.791)
C15: at (-0.463, 1.807, -0.213)
H16: at (1.520, -3.018, -1.108)
H17: at (-0.618, -1.589, -2.037)
H18: at (-0.315, -1.206, 0.995)
H19: at (-1.866, -3.297, -0.681)
H20: at (-1.921, -3.114, 1.130)
H21: at (-2.704, -0.957, -0.952)
H22: at (-2.763, -0.754, 0.856)
H23: at (0.664, 0.415, -2.341)
H24: at (2.609, 0.651, 0.608)
H25: at (2.317, 2.325, 2.410)
H26: at (-1.531, 3.347, 0.849)
H27: at (-1.248, 1.668, -0.946)

Bonds of each atom but hydrogen, with their lengths:
O1: C2 1.204
C2: O1 1.204, N3 1.363, C8 1.541
N3: C2 1.363, C4 1.466, H16 1.008
C4: N3 1.466, C5 1.492, C8 1.571, H17 1.093
C5: C4 1.492, C6 1.504, C7 1.500, H18 1.082
C6: C5 1.504, C7 1.503, H19 1.080, H20 1.079
C7: C5 1.500, C6 1.503, H21 1.081, H22 1.078
C8: C2 1.541, C4 1.571, C9 1.497, H23 1.090
C9: C8 1.497, C10 1.393, C15 1.397
C10: C9 1.393, C11 1.392, H24 1.082
C11: C10 1.392, C12 1.386, H25 1.081
C12: C11 1.386, Cl13 1.732, C14 1.390
Cl13: C12 1.732
C14: C12 1.390, C15 1.387, H26 1.080
C15: C9 1.397, C14 1.387, H27 1.083

Double bond: O1=C2
Aromatic bonds: C9:C10, C9:C15, C10:C11, C11:C12, C12:C14, C14:C15

SMILES: O=C1N[C@@H](C2CC2)[C@H]1c1ccc(Cl)cc1

C1: at (1.785, -1.069, 1.634)
C2: at (1.896, -0.379, 0.306)
O3: at (2.945, -0.192, -0.272)
C4: at (0.647, 0.096, -0.319)
C5: at (0.413, 0.749, -1.495)
C6: at (-0.991, 0.951, -1.572)
C7: at (-1.480, 0.398, -0.431)
N8: at (-2.830, 0.294, 0.042)
O9: at (-3.686, 0.786, -0.680)
O10: at (-3.018, -0.269, 1.108)
O11: at (-0.525, -0.126, 0.347)
H12: at (1.327, -0.403, 2.363)
H13: at (1.138, -1.942, 1.549)
H14: at (2.776, -1.365, 1.963)
H15: at (1.168, 1.040, -2.203)
H16: at (-1.569, 1.425, -2.342)

Bonds of each atom but hydrogen, with their lengths:
C1: C2 1.501, H12 1.088, H13 1.090, H14 1.085
C2: C1 1.501, O3 1.212, C4 1.475
O3: C2 1.212
C4: C2 1.475, C5 1.365, O11 1.366
C5: C4 1.365, C6 1.421, H15 1.075
C6: C5 1.421, C7 1.359, H16 1.073
C7: C6 1.359, N8 1.434, O11 1.339
N8: C7 1.434, O9 1.223, O10 1.220
O9: N8 1.223
O10: N8 1.220
O11: C4 1.366, C7 1.339

Double bonds: C2=O3, N8=O9
Aromatic bonds: C4:C5, C4:O11, C5:C6, C6:C7, C7:O11

SMILES: CC(=O)c1ccc([N+](=O)[O-])o1

C1: at (0.435, -2.701, 0.302)
C2: at (1.236, -1.514, -0.125)
O3: at (2.191, -1.052, 0.443)
O4: at (0.749, -0.965, -1.265)
C5: at (1.572, 0.060, -1.805)
C6: at (1.680, 1.306, -0.952)
O7: at (2.589, 2.065, -1.003)
O8: at (0.638, 1.530, -0.043)
C9: at (-0.633, 1.620, -0.560)
O10: at (-0.848, 1.620, -1.739)
C11: at (-1.636, 1.726, 0.539)
B12: at (-1.677, 0.432, 1.475)
O13: at (-2.842, -0.192, 1.790)
O14: at (-0.557, -0.105, 2.013)
H15: at (-0.512, -2.357, 0.712)
H16: at (0.233, -3.346, -0.548)
H17: at (0.979, -3.235, 1.074)
H18: at (2.587, -0.298, -1.954)
H19: at (1.119, 0.338, -2.751)
H20: at (-1.343, 2.566, 1.173)
H21: at (-2.598, 1.955, 0.087)
H22: at (-3.611, 0.199, 1.379)
H23: at (0.249, 0.348, 1.756)

Bonds of each atom but hydrogen, with their lengths:
C1: C2 1.494, H15 1.088, H16 1.086, H17 1.085
C2: C1 1.494, O3 1.203, O4 1.356
O3: C2 1.203
O4: C2 1.356, C5 1.421
C5: O4 1.421, C6 1.514, H18 1.087, H19 1.085
C6: C5 1.514, O7 1.185, O8 1.401
O7: C6 1.185
O8: C6 1.401, C9 1.375
C9: O8 1.375, O10 1.198, C11 1.492
O10: C9 1.198
C11: C9 1.492, B12 1.598, H20 1.092, H21 1.087
B12: C11 1.598, O13 1.359, O14 1.354
O13: B12 1.359, H22 0.956
O14: B12 1.354, H23 0.960

Double bonds: C2=O3, C6=O7, C9=O10

SMILES: CC(=O)OCC(=O)OC(=O)CB(O)O

C1: at (-0.433, -2.095, 4.722)
O2: at (-0.736, -2.684, 3.473)
C3: at (-0.676, -1.876, 2.380)
C4: at (-0.327, -0.530, 2.415)
C5: at (-0.302, 0.201, 1.227)
C6: at (-0.620, -0.381, 0.006)
C7: at (-0.541, 0.412, -1.269)
C8: at (0.878, 0.402, -1.813)
O9: at (0.968, 1.125, -3.051)
C10: at (1.061, 2.462, -2.937)
C11: at (1.127, 3.110, -4.288)
O12: at (1.093, 3.043, -1.882)
C13: at (-0.965, -1.735, -0.005)
C14: at (-0.996, -2.478, 1.163)
H15: at (-1.119, -1.277, 4.949)
H16: at (-0.552, -2.881, 5.460)
H17: at (0.593, -1.724, 4.747)
H18: at (-0.076, -0.040, 3.343)
H19: at (-0.031, 1.250, 1.260)
H20: at (-0.838, 1.445, -1.091)
H21: at (-1.211, -0.009, -2.019)
H22: at (1.567, 0.835, -1.091)
H23: at (1.193, -0.611, -2.055)
H24: at (0.263, 2.814, -4.879)
H25: at (1.153, 4.188, -4.171)
H26: at (2.018, 2.769, -4.812)
H27: at (-1.220, -2.213, -0.942)
H28: at (-1.268, -3.523, 1.158)

Bonds of each atom but hydrogen, with their lengths:
C1: O2 1.414, H15 1.091, H16 1.085, H17 1.091
O2: C1 1.414, C3 1.361
C3: O2 1.361, C4 1.391, C14 1.395
C4: C3 1.391, C5 1.395, H18 1.079
C5: C4 1.395, C6 1.389, H19 1.084
C6: C5 1.389, C7 1.504, C13 1.397
C7: C6 1.504, C8 1.520, H20 1.089, H21 1.090
C8: C7 1.520, O9 1.436, H22 1.088, H23 1.088
O9: C8 1.436, C10 1.345
C10: O9 1.345, C11 1.500, O12 1.205
C11: C10 1.500, H24 1.088, H25 1.085, H26 1.088
O12: C10 1.205
C13: C6 1.397, C14 1.385, H27 1.082
C14: C3 1.395, C13 1.385, H28 1.080

Double bond: C10=O12
Aromatic bonds: C3:C4, C3:C14, C4:C5, C5:C6, C6:C13, C13:C14

SMILES: COc1ccc(CCOC(C)=O)cc1

C1: at (2.043, -0.232, 2.135)
N2: at (1.897, 1.206, 1.978)
C3: at (1.442, 1.828, 3.208)
C4: at (1.107, 1.595, 0.832)
O5: at (1.828, 1.321, -0.353)
C6: at (-0.244, 0.891, 0.685)
C7: at (-1.052, 1.541, -0.416)
O8: at (-1.746, 2.507, -0.182)
C9: at (-0.919, 0.990, -1.826)
C10: at (-1.162, -0.493, -1.904)
C11: at (-2.463, -0.996, -1.875)
C12: at (-2.703, -2.364, -1.912)
C13: at (-1.627, -3.237, -1.977)
Cl14: at (-1.915, -4.944, -2.023)
C15: at (-0.322, -2.764, -2.007)
C16: at (-0.099, -1.392, -1.970)
H17: at (2.836, -0.430, 2.854)
H18: at (2.320, -0.677, 1.183)
H19: at (1.127, -0.715, 2.499)
H20: at (2.161, 1.618, 3.998)
H21: at (0.461, 1.460, 3.539)
H22: at (1.380, 2.907, 3.077)
H23: at (0.928, 2.671, 0.930)
H24: at (2.716, 1.659, -0.206)
H25: at (-0.802, 1.004, 1.614)
H26: at (-0.077, -0.165, 0.482)
H27: at (0.097, 1.212, -2.153)
H28: at (-1.621, 1.540, -2.451)
H29: at (-3.298, -0.310, -1.825)
H30: at (-3.711, -2.752, -1.891)
H31: at (0.502, -3.461, -2.062)
H32: at (0.915, -1.014, -1.984)

Bonds of each atom but hydrogen, with their lengths:
C1: N2 1.454, H17 1.089, H18 1.087, H19 1.098
N2: C1 1.454, C3 1.451, C4 1.445
C3: N2 1.451, H20 1.089, H21 1.099, H22 1.089
C4: N2 1.445, O5 1.414, C6 1.530, H23 1.095
O5: C4 1.414, H24 0.961
C6: C4 1.530, C7 1.512, H25 1.090, H26 1.088
C7: C6 1.512, O8 1.212, C9 1.520
O8: C7 1.212
C9: C7 1.520, C10 1.505, H27 1.090, H28 1.089
C10: C9 1.505, C11 1.395, C16 1.394
C11: C10 1.395, C12 1.389, H29 1.082
C12: C11 1.389, C13 1.387, H30 1.080
C13: C12 1.387, Cl14 1.732, C15 1.388
Cl14: C13 1.732
C15: C13 1.388, C16 1.390, H31 1.081
C16: C10 1.394, C15 1.390, H32 1.082

Double bond: C7=O8
Aromatic bonds: C10:C11, C10:C16, C11:C12, C12:C13, C13:C15, C15:C16

SMILES: CN(C)[C@@H](O)CC(=O)Cc1ccc(Cl)cc1

O1: at (-2.270, -3.757, 3.318)
N2: at (-1.690, -3.737, 2.242)
O3: at (-1.208, -4.716, 1.691)
C4: at (-1.561, -2.441, 1.562)
C5: at (-2.073, -1.311, 2.178)
C6: at (-1.952, -0.096, 1.512)
C7: at (-1.328, -0.030, 0.273)
C8: at (-0.801, -1.178, -0.331)
C9: at (-0.163, -1.147, -1.658)
C10: at (0.629, -0.191, -2.168)
C11: at (1.150, 1.006, -1.487)
C12: at (1.657, 0.953, -0.185)
C13: at (2.160, 2.089, 0.432)
C14: at (2.161, 3.295, -0.260)
Cl15: at (2.790, 4.714, 0.503)
C16: at (1.679, 3.374, -1.559)
C17: at (1.186, 2.226, -2.166)
C18: at (-0.939, -2.402, 0.325)
H19: at (-2.555, -1.395, 3.139)
H20: at (-2.353, 0.800, 1.961)
H21: at (-1.253, 0.919, -0.237)
H22: at (-0.379, -2.000, -2.290)
H23: at (0.940, -0.311, -3.199)
H24: at (1.666, 0.012, 0.345)
H25: at (2.559, 2.045, 1.434)
H26: at (1.697, 4.317, -2.084)
H27: at (0.816, 2.280, -3.182)
H28: at (-0.566, -3.316, -0.110)

Bonds of each atom but hydrogen, with their lengths:
O1: N2 1.223
N2: O1 1.223, O3 1.222, C4 1.469
O3: N2 1.222
C4: N2 1.469, C5 1.385, C18 1.385
C5: C4 1.385, C6 1.391, H19 1.078
C6: C5 1.391, C7 1.389, H20 1.079
C7: C6 1.389, C8 1.400, H21 1.080
C8: C7 1.400, C9 1.473, C18 1.396
C9: C8 1.473, C10 1.342, H22 1.083
C10: C9 1.342, C11 1.472, H23 1.084
C11: C10 1.472, C12 1.398, C17 1.397
C12: C11 1.398, C13 1.387, H24 1.080
C13: C12 1.387, C14 1.390, H25 1.079
C14: C13 1.390, Cl15 1.730, C16 1.388
Cl15: C14 1.730
C16: C14 1.388, C17 1.389, H26 1.079
C17: C11 1.397, C16 1.389, H27 1.083
C18: C4 1.385, C8 1.396, H28 1.079

Double bonds: O1=N2, C9=C10
Aromatic bonds: C4:C5, C4:C18, C5:C6, C6:C7, C7:C8, C8:C18, C11:C12, C11:C17, C12:C13, C13:C14, C14:C16, C16:C17

SMILES: O=[N+]([O-])c1cccc(/C=C\c2ccc(Cl)cc2)c1